Calculated electron affinities of radicals (isolated molecules, 298.15 K, ±0.02 eV)

| radical | anion | electron affinity (eV) |
| --- | --- | --- |
| CS[C](O)C(=O)OCC(C)(C)C | CS[C-](O)C(=O)OCC(C)(C)C | 1.660 |